# Calculated effects of one substituent (gas phase, 298.15 K, machine-learned potential, ±0.03 eV)

## Bond dissociation enthalpy

substituent	molecule	product	bond dissociation enthalpy (eV)
isopropyl	CC(C)c1ccc2ccc(F)cc2n1	CC(C)c1c[c]c2ccc(F)cc2n1 + [H]	4.867
dimethylamino	CN(C)c1ccc2ccc(F)cc2n1	CN(C)c1c[c]c2ccc(F)cc2n1 + [H]	4.870
methyl	Cc1ccc2ccc(F)cc2n1	Cc1c[c]c2ccc(F)cc2n1 + [H]	4.872
benzyl	Fc1ccc2ccc(Cc3ccccc3)nc2c1	Fc1ccc2[c]cc(Cc3ccccc3)nc2c1 + [H]	4.873
cyclopropyl	Fc1ccc2ccc(C3CC3)nc2c1	Fc1ccc2[c]cc(C3CC3)nc2c1 + [H]	4.873
phenyl	Fc1ccc2ccc(-c3ccccc3)nc2c1	Fc1ccc2[c]cc(-c3ccccc3)nc2c1 + [H]	4.875
H	Fc1ccc2cccnc2c1	Fc1ccc2[c]ccnc2c1 + [H]	4.878
acetyl	CC(=O)c1ccc2ccc(F)cc2n1	CC(=O)c1c[c]c2ccc(F)cc2n1 + [H]	4.879
vinyl	C=Cc1ccc2ccc(F)cc2n1	C=Cc1c[c]c2ccc(F)cc2n1 + [H]	4.879
amino	Nc1ccc2ccc(F)cc2n1	Nc1c[c]c2ccc(F)cc2n1 + [H]	4.884
mercapto	Fc1ccc2ccc(S)nc2c1	Fc1ccc2[c]cc(S)nc2c1 + [H]	4.888
hydroxymethyl	OCc1ccc2ccc(F)cc2n1	OCc1c[c]c2ccc(F)cc2n1 + [H]	4.889
carbamoyl	NC(=O)c1ccc2ccc(F)cc2n1	NC(=O)c1c[c]c2ccc(F)cc2n1 + [H]	4.889
methoxycarbonyl	COC(=O)c1ccc2ccc(F)cc2n1	COC(=O)c1c[c]c2ccc(F)cc2n1 + [H]	4.890
ethynyl	C#Cc1ccc2ccc(F)cc2n1	C#Cc1c[c]c2ccc(F)cc2n1 + [H]	4.891
acetamido	CC(=O)Nc1ccc2ccc(F)cc2n1	CC(=O)Nc1c[c]c2ccc(F)cc2n1 + [H]	4.894
methylsulfonyl	CS(=O)(=O)c1ccc2ccc(F)cc2n1	CS(=O)(=O)c1c[c]c2ccc(F)cc2n1 + [H]	4.897
methoxy	COc1ccc2ccc(F)cc2n1	COc1c[c]c2ccc(F)cc2n1 + [H]	4.897
hydroxy	Oc1ccc2ccc(F)cc2n1	Oc1c[c]c2ccc(F)cc2n1 + [H]	4.905
nitro	O=[N+]([O-])c1ccc2ccc(F)cc2n1	O=[N+]([O-])c1c[c]c2ccc(F)cc2n1 + [H]	4.922

substituent	molecule	product	bond dissociation enthalpy (eV)
dimethylamino	CC(CN(C)C)C[N+](=O)[O-]	CC([CH]N(C)C)C[N+](=O)[O-] + [H]	3.984
amino	CC(CN)C[N+](=O)[O-]	CC([CH]N)C[N+](=O)[O-] + [H]	3.992
acetyl	CC(=O)CC(C)C[N+](=O)[O-]	CC(=O)[CH]C(C)C[N+](=O)[O-] + [H]	4.049
acetamido	CC(=O)NCC(C)C[N+](=O)[O-]	CC(=O)N[CH]C(C)C[N+](=O)[O-] + [H]	4.078
carboxy	CC(CC(=O)O)C[N+](=O)[O-]	CC([CH]C(=O)O)C[N+](=O)[O-] + [H]	4.128
methoxycarbonyl	COC(=O)CC(C)C[N+](=O)[O-]	COC(=O)[CH]C(C)C[N+](=O)[O-] + [H]	4.129
hydroxy	CC(CO)C[N+](=O)[O-]	CC([CH]O)C[N+](=O)[O-] + [H]	4.171
cyclopropyl	CC(CC1CC1)C[N+](=O)[O-]	CC([CH]C1CC1)C[N+](=O)[O-] + [H]	4.186
tert-butyl	CC(C[N+](=O)[O-])CC(C)(C)C	CC([CH]C(C)(C)C)C[N+](=O)[O-] + [H]	4.234
nitro	CC(C[N+](=O)[O-])C[N+](=O)[O-]	CC([CH][N+](=O)[O-])C[N+](=O)[O-] + [H]	4.243
acetoxy	CC(=O)OCC(C)C[N+](=O)[O-]	CC(=O)O[CH]C(C)C[N+](=O)[O-] + [H]	4.284
aminomethyl	CC(CCN)C[N+](=O)[O-]	CC([CH]CN)C[N+](=O)[O-] + [H]	4.289
methyl	CCC(C)C[N+](=O)[O-]	C[CH]C(C)C[N+](=O)[O-] + [H]	4.290
ethyl	CCCC(C)C[N+](=O)[O-]	CC[CH]C(C)C[N+](=O)[O-] + [H]	4.303
isopropyl	CC(C)CC(C)C[N+](=O)[O-]	CC(C)[CH]C(C)C[N+](=O)[O-] + [H]	4.305
benzyl	CC(CCc1ccccc1)C[N+](=O)[O-]	CC([CH]Cc1ccccc1)C[N+](=O)[O-] + [H]	4.313
methylsulfonyl	CC(C[N+](=O)[O-])CS(C)(=O)=O	CC([CH]S(C)(=O)=O)C[N+](=O)[O-] + [H]	4.317
fluoro	CC(CF)C[N+](=O)[O-]	CC([CH]F)C[N+](=O)[O-] + [H]	4.336
trifluoromethyl	CC(C[N+](=O)[O-])CC(F)(F)F	CC([CH]C(F)(F)F)C[N+](=O)[O-] + [H]	4.424
H	CC(C)C[N+](=O)[O-]	[CH2]C(C)C[N+](=O)[O-] + [H]	4.430

## Deprotonation enthalpy

substituent	molecule	product	deprotonation enthalpy (eV)
hydroxy	Cc1ccc(C(O)C(=O)CO)cc1	Cc1ccc([C-](O)C(=O)CO)cc1	14.789
acetyl	CC(=O)CC(=O)C(O)c1ccc(C)cc1	CC(=O)CC(=O)[C-](O)c1ccc(C)cc1	14.821
methoxycarbonyl	COC(=O)CC(=O)C(O)c1ccc(C)cc1	COC(=O)CC(=O)[C-](O)c1ccc(C)cc1	14.977
propynyl	CC#CCC(=O)C(O)c1ccc(C)cc1	CC#CCC(=O)[C-](O)c1ccc(C)cc1	15.107
allyl	C=CCCC(=O)C(O)c1ccc(C)cc1	C=CCCC(=O)[C-](O)c1ccc(C)cc1	15.134
H	CC(=O)C(O)c1ccc(C)cc1	CC(=O)[C-](O)c1ccc(C)cc1	15.213